A distorted molecule: calculated forces (nN, ±0.014) and positions (pm); atoms in the order of the SMILES, hydrogens last

C#CC#CCNC(C)=O

Energy above the relaxed shape: 30 zJ

16
forces, positions
C 1.070 -1.765 -1.623 279.1 -324.8 -272.3
C -0.610 1.367 0.754 234.2 -250.1 -190.0
C -0.182 -0.360 0.619 182.7 -158.3 -102.0
C 0.138 0.419 -0.127 135.8 -88.8 -14.4
C 1.170 1.677 0.701 81.5 6.1 82.4
N 0.893 0.672 4.369 -46.8 57.8 35.3
C -0.856 0.297 -2.552 -123.9 131.3 122.1
C -0.185 -2.766 -0.384 -256.1 184.2 65.7
O 0.687 -0.008 1.584 -89.1 156.2 234.4
H -0.405 0.592 0.575 321.6 -394.3 -342.6
H -1.639 -2.122 -0.375 155.4 93.5 97.7
H -0.005 0.438 -0.975 68.9 -41.1 182.0
H -0.931 -0.548 -3.112 -74.2 42.6 -55.7
H 0.064 0.352 1.119 -270.1 158.2 -41.3
H 0.084 1.300 0.119 -261.2 289.5 79.9
H 0.708 0.452 -0.691 -337.3 138.0 125.5